# Calculated reaction enthalpies from bond strengths (gas phase, 298.15 K, bond dissociation enthalpies in kJ/mol, machine-learned potential, ±2 kJ/mol)

NCCc1nnns1 + hydrogen fluoride, F → Fc1nnns1 + ethylamine, CCN; broken C-C in NCCc1nnns1 461.2, F-H in hydrogen fluoride, F 570.3; formed C-F in Fc1nnns1 512.1, C-H in ethylamine, CCN 425.7; ΔH 1031.5 - 937.8 = 93.7 kJ/mol